Calculated reaction thermochemistry (gas phase, 298.15 K, machine-learned potential, ±3 kJ/mol):

| reaction | reaction enthalpy (kJ/mol) | Gibbs energy of reaction (kJ/mol) |
| --- | --- | --- |
| COP(=O)(OC)OC1CC(C2CC2)CO1 + O = CO + COP(=O)(O)OC1CC(C2CC2)CO1 | 6.5 | 4.0 |
| COP(=O)(OC)OC1CCCO1 + O = CO + COP(=O)(O)OC1CCCO1 | 6.6 | 5.8 |
| CP(C)(=O)C1CC(C=O)CO1 + C#N = CP(C)(=O)C1CC(C(O)C#N)CO1 | -74.0 | -20.9 |
| CS(=O)(=O)C1CC(C(N)=O)CO1 + ClCl = CS(=O)(=O)C1(Cl)CC(C(N)=O)CO1 + Cl | -117.0 | -118.0 |
| CS(=O)(=O)C1CC(C=O)CO1 + OO = CS(=O)(=O)C1CC(C(=O)O)CO1 + O | -369.9 | -363.5 |
| CS(=O)(=O)C1CC(CN)CO1 + C = CC1COC(S(C)(=O)=O)C1 + CN | 21.2 | 10.9 |